Computed geometry of COc1ccc(CNC(=O)[C@@H](N)CC(C)=O)cc1, C13H18N2O3 (isolated molecules, Å, at the energy minimum)

Rotational constants (GHz): 0.808, 0.197, 0.178

36
COc1ccc(CNC(=O)[C@@H](N)CC(C)=O)cc1 C13H18N2O3
H 2.76 0.09 0.79
C -1.72 1.28 -2.26
C 2.79 -2.50 1.34
H -0.53 -0.00 0.63
N 3.20 -0.38 0.00
O 1.30 -0.86 2.21
H -2.92 3.05 -2.44
C -3.73 4.57 -0.62
C -2.40 2.39 -1.75
H -1.73 1.96 1.53
H -4.17 5.32 0.03
C -0.33 -0.80 -1.97
H 1.65 -0.13 -1.47
H -4.53 4.05 -1.16
H 3.75 -2.32 1.84
O 0.67 -2.87 -0.32
C -1.05 0.41 -1.42
O -3.02 3.68 0.22
C -2.40 2.63 -0.39
C 1.37 -1.91 -0.60
H 0.43 -2.54 3.90
H -0.84 -1.72 -1.70
C 1.69 -2.01 2.25
H -0.29 -0.74 -3.06
N 1.01 -0.92 -1.44
H 0.54 -3.74 2.59
C -1.05 0.66 -0.04
H 1.88 -3.56 3.72
H 2.69 -3.57 1.19
C 1.10 -3.02 3.19
H -3.07 5.05 -1.34
H 4.20 -0.31 0.12
C -1.72 1.76 0.47
H -1.72 1.10 -3.32
H 3.44 -2.31 -0.69
C 2.78 -1.77 -0.01